Computed positions (Å) and forces (eV/Å, ±0.009), one bond to hydrogen stretched or pressed. Atoms in the order of the SMILES, hydrogens last

molecule                   bond    relaxed length (Å)  length (Å)  force on H, away from its neighbour (eV/Å)  energy above the relaxed shape (eV)
C[C@H](O)/C=C/[Si](C)(C)C  C1–H11  1.089               1.415       -4.551                                      1.003

C[C@H](O)/C=C/[Si](C)(C)C

C1: at (-2.633, 2.141, 1.257); force (-1.439, -3.162, 0.965)
C2: at (-1.122, 2.070, 1.306); force (0.027, -0.344, 0.124)
O3: at (-0.652, 3.382, 0.988); force (-0.151, 0.012, 0.002)
C4: at (-0.569, 1.072, 0.333); force (0.029, -0.020, -0.004)
C5: at (0.187, 0.017, 0.668); force (-0.008, 0.034, 0.002)
Si6: at (0.882, -1.213, -0.546); force (-0.007, -0.008, -0.007)
C7: at (0.220, -2.915, -0.146); force (-0.001, 0.009, 0.008)
C8: at (2.745, -1.228, -0.396); force (-0.003, -0.009, -0.010)
C9: at (0.381, -0.724, -2.276); force (0.004, -0.017, -0.006)
H10: at (-2.989, 2.912, 1.938); force (-0.133, -0.249, 0.102)
H11: at (-3.198, 0.898, 1.627); force (1.823, 3.996, -1.193)
H12: at (-2.960, 2.392, 0.249); force (-0.132, -0.259, 0.034)
H13: at (-0.798, 1.794, 2.316); force (-0.011, 0.016, -0.024)
H14: at (0.307, 3.348, 0.954); force (0.003, -0.021, -0.004)
H15: at (-0.816, 1.270, -0.707); force (-0.007, 0.000, -0.003)
H16: at (0.395, -0.112, 1.730); force (0.003, -0.003, 0.004)
H17: at (0.640, -3.664, -0.819); force (0.001, -0.006, -0.006)
H18: at (0.474, -3.206, 0.875); force (0.003, 0.002, 0.001)
H19: at (-0.865, -2.946, -0.241); force (-0.006, -0.001, -0.002)
H20: at (3.054, -1.468, 0.622); force (0.002, -0.002, 0.000)
H21: at (3.167, -0.256, -0.654); force (0.006, 0.001, 0.000)
H22: at (3.185, -1.973, -1.062); force (-0.005, 0.014, 0.010)
H23: at (0.754, 0.268, -2.534); force (0.002, 0.002, -0.005)
H24: at (-0.704, -0.717, -2.390); force (0.003, -0.001, -0.003)
H25: at (0.786, -1.431, -3.003); force (-0.007, 0.015, 0.013)